Calculated tautomers (gas phase, 298.15 K, ±0.007 to 0.02 eV):

tautomer A	tautomer B	ΔH (A to B) (eV)	ΔG (A to B) (eV)
COC(=O)N1CCOC(=CO)C1	COC(=O)N1CCOC(C=O)C1	-0.235	-0.259
N=CS	NC=S	-0.387	-0.387